Calculated electron affinities of radicals (gas phase, 298.15 K, machine-learned potential, ±1.7 kJ/mol):

radical: anion | electron affinity (kJ/mol)
- N#CC=N[O]: N#CC=N[O-] | 256.0